Calculated forces (±0.009 eV/Å), one bond to hydrogen stretched or pressed. Atoms in the order of the SMILES, hydrogens last

molecule,bond,relaxed length (Å),length (Å),"force on H, away from its neighbour (eV/Å)",energy above the relaxed shape (eV)
CC(=O)CCCCC(C)(C)C,C4–H15,1.094,0.962,6.261,0.362